Conformers, computed (isolated molecules, atoms numbered as in the SMILES, hydrogens last, ±0.1 kcal/mol)

CC(=O)NCC#CCS(C)(=O)=O

| conformer | shape | energy above the lowest (kcal/mol) |
| --- | --- | --- |
| 1 | C1-C2-N4-C5 163°; C2-N4-C5-C6 -66°; C7-C8-S9-C10 62° | 0.00 |
| 2 | C1-C2-N4-C5 175°; C2-N4-C5-C6 -67°; C7-C8-S9-C10 -55° | 1.65 |
| 3 | C1-C2-N4-C5 -175°; C2-N4-C5-C6 132°; C7-C8-S9-C10 61° | 2.74 |
| 4 | C1-C2-N4-C5 -173°; C2-N4-C5-C6 98°; C7-C8-S9-C10 59° | 2.98 |

CC(=O)OCC#CCC1CC1

| conformer | shape | energy above the lowest (kcal/mol) |
| --- | --- | --- |
| 1 | C1-C2-O4-C5 -177°; C2-O4-C5-C6 75°; C7-C8-C9-C10 35° | 0.00 |
| 2 | C1-C2-O4-C5 180°; C2-O4-C5-C6 178°; C7-C8-C9-C10 -36° | 0.42 |
| 3 | C1-C2-O4-C5 176°; C2-O4-C5-C6 -81°; C7-C8-C9-C10 -35° | 0.47 |
| 4 | C1-C2-O4-C5 -180°; C2-O4-C5-C6 -179°; C7-C8-C9-C10 -36° | 0.64 |
| 5 | C1-C2-O4-C5 -180°; C2-O4-C5-C6 177°; C7-C8-C9-C10 -155° | 0.76 |

CC(=O)OCC#CCC=O

| conformer | shape | energy above the lowest (kcal/mol) |
| --- | --- | --- |
| 1 | C1-C2-O4-C5 177°; C2-O4-C5-C6 -77°; C7-C8-C9-O10 -137° | 0.00 |
| 2 | C1-C2-O4-C5 178°; C2-O4-C5-C6 -79°; C7-C8-C9-O10 139° | 0.05 |
| 3 | C1-C2-O4-C5 180°; C2-O4-C5-C6 -179°; C7-C8-C9-O10 -138° | 0.25 |
| 4 | C1-C2-O4-C5 180°; C2-O4-C5-C6 179°; C7-C8-C9-O10 140° | 0.28 |
| 5 | C1-C2-O4-C5 180°; C2-O4-C5-C6 -179°; C7-C8-C9-O10 140° | 0.36 |

CC(=O)OCC#CCCO

| conformer | shape | energy above the lowest (kcal/mol) |
| --- | --- | --- |
| 1 | C1-C2-O4-C5 176°; C2-O4-C5-C6 -66°; C7-C8-C9-O10 -58°; C8-C9-O10-H20 69°; hydrogen bond O10-H···O3 2.23 Å | 0.00 |
| 2 | C1-C2-O4-C5 176°; C2-O4-C5-C6 -66°; C7-C8-C9-O10 59°; C8-C9-O10-H20 -67°; hydrogen bond O10-H···O3 2.25 Å | 0.28 |
| 3 | C1-C2-O4-C5 -180°; C2-O4-C5-C6 179°; C7-C8-C9-O10 -60°; C8-C9-O10-H20 56° | 1.69 |
| 4 | C1-C2-O4-C5 -179°; C2-O4-C5-C6 177°; C7-C8-C9-O10 61°; C8-C9-O10-H20 -59° | 1.71 |
| 5 | C1-C2-O4-C5 -180°; C2-O4-C5-C6 179°; C7-C8-C9-O10 60°; C8-C9-O10-H20 -57° | 1.87 |